# Proton affinities (calculated, isolated molecules, 298.15 K, machine-learned potential, ±2 kJ/mol)

## COc1cccc(C(C)C)n1

{"ion_formed": "COc1cccc(C(C)C)[nH+]1", "atom": "N", "proton_affinity_kj_per_mol": 954.9}
{"ion_formed": "C[OH+]c1cccc(C(C)C)n1", "atom": "O", "proton_affinity_kj_per_mol": 791.8}

## COc1cccc(C(F)(F)F)n1

{"ion_formed": "COc1cccc(C(F)(F)F)[nH+]1", "atom": "N", "proton_affinity_kj_per_mol": 890.0}
{"ion_formed": "C[OH+]c1cccc(C(F)(F)F)n1", "atom": "O", "proton_affinity_kj_per_mol": 746.4}

## COc1cccc(C(N)=O)n1

{"ion_formed": "COc1cccc(C(N)=O)[nH+]1", "atom": "N", "proton_affinity_kj_per_mol": 925.9}
{"ion_formed": "COc1cccc(C(N)=[OH+])n1", "atom": "O", "proton_affinity_kj_per_mol": 905.3}
{"ion_formed": "C[OH+]c1cccc(C(N)=O)n1", "atom": "O", "proton_affinity_kj_per_mol": 756.1}

## COc1cccc(C2CC2)n1

{"ion_formed": "COc1cccc(C2CC2)[nH+]1", "atom": "N", "proton_affinity_kj_per_mol": 949.9}
{"ion_formed": "C[OH+]c1cccc(C2CC2)n1", "atom": "O", "proton_affinity_kj_per_mol": 789.6}